# Isomers, computed (gas phase, 298.15 K)

## C7H15NO2 (±0.02 eV)

isomer: ΔH relative to the lowest isomer listed (eV)
CC[C@H]1CN(OC)CCO1: 2.493
CCCC(=O)OCN(C)C: 0.339
CO[C@H]1CO[C@H](N(C)C)C1: 1.612
CC(=O)[C@](N)(O)CC(C)C: 0.000
CCN(C)C(=O)CCOC: 0.703
C[C@H](CCN(C)C)C(=O)O: 0.061

## C6H9NO2 (±0.008 eV)

CC(=O)N/C=C\CC=O: 0.000
CC(=O)N/C=C/CC=O: 0.101

## C2H6N2 (±0.006 eV)

C/N=N/C: 0.000
C/N=N\C: 0.384

## C17H33N5OSi (±0.015 eV)

CC(C)(C[Si](C)(C)C)[C@H]1CCOCC[C@H](/N=C/Cc2nn[nH]n2)C1: 0.042
CC(C)(C[Si](C)(C)C)[C@H]1CCOCC[C@@H](/N=C/Cc2nn[nH]n2)C1: 0.000
CC(C)(C[Si](C)(C)C)[C@H]1CCOCC[C@H](/N=C\Cc2nn[nH]n2)C1: 0.092
CC(C)(C[Si](C)(C)C)[C@H]1CCOCC[C@@H](/N=C\Cc2nn[nH]n2)C1: 0.242

## C11H20O2S2 (±0.011 eV)

CS(=O)(=O)[C@H]1CCS[C@H]2CCCCC[C@H]12: 0.000
CS(=O)(=O)[C@H]1CCS[C@@H]2CCCCC[C@@H]21: 0.009
CS(=O)(=O)[C@H]1CCS[C@@H]2CCCCC[C@H]21: 0.002
CS(=O)(=O)[C@H]1CCS[C@H]2CCCCC[C@@H]12: 0.014

## C11H12O4S (±0.03 eV)

CS(=O)(=O)c1cccc(/C=C/CC(=O)O)c1: 0.000
COC(=O)CC(=O)SCOc1ccccc1: 0.141
CC(=O)c1ccc(S(C)(=O)=O)c(C=O)c1C: 0.573

## C8H13NO2 (±0.02 eV)

O=CN1CCO[C@H](C2CC2)C1: 0.000
COC(=O)[C@H]1C=C(N(C)C)C1: 0.454
C=C[C@H](C)C[C@@H](C=C)[N+](=O)[O-]: 2.591

## C10H12O2Si (±0.01 eV)

COC(=O)c1cccc(/C=C/[SiH3])c1: 0.000
COC(=O)c1cccc(/C=C\[SiH3])c1: 0.092